**Torsional energies of N#CC/C=C/CCl (calculated, isolated molecules, the rest relaxed at each angle, atoms numbered as in the SMILES, hydrogens last, from a machine-learned potential, ±0.4 kJ/mol)**

C4-C5-C6-Cl7 angle (degrees),relative energy (kJ/mol)
-150,5.3
-120,0.0
-90,3.9
-60,10.6
-30,6.5
0,2.7
30,6.5
60,10.6
90,3.9
120,0.0
150,5.3
180,11.7